# Conformers (computed, gas phase, atoms numbered as in the SMILES, hydrogens last, ±0.4 kJ/mol)

## C=CCNC(=O)NC

conformer,shape,energy above the lowest (kJ/mol)
1,C1-C2-C3-N4 -120°; C2-C3-N4-C5 -80°; C3-N4-C5-O6 -13°; N4-C5-N7-C8 169°,0.00
2,C1-C2-C3-N4 -7°; C2-C3-N4-C5 88°; C3-N4-C5-O6 14°; N4-C5-N7-C8 -169°,1.30
3,C1-C2-C3-N4 -4°; C2-C3-N4-C5 -87°; C3-N4-C5-O6 -159°; N4-C5-N7-C8 171°,1.46
4,C1-C2-C3-N4 -121°; C2-C3-N4-C5 -159°; C3-N4-C5-O6 11°; N4-C5-N7-C8 -169°,1.64
5,C1-C2-C3-N4 7°; C2-C3-N4-C5 -158°; C3-N4-C5-O6 11°; N4-C5-N7-C8 -169°,3.57

## C=CCNC(=O)NCC(=O)O

conformer,shape,energy above the lowest (kJ/mol)
1,C1-C2-C3-N4 -119°; C2-C3-N4-C5 -84°; C3-N4-C5-O6 -7°; N4-C5-N7-C8 -179°; C5-N7-C8-C9 -75°; hydrogen bond O11-H···O6 1.75 Å,0.00
2,C1-C2-C3-N4 -120°; C2-C3-N4-C5 -82°; C3-N4-C5-O6 -10°; N4-C5-N7-C8 166°; C5-N7-C8-C9 -82°,0.99
3,C1-C2-C3-N4 -121°; C2-C3-N4-C5 -81°; C3-N4-C5-O6 -10°; N4-C5-N7-C8 168°; C5-N7-C8-C9 -75°,1.01
4,C1-C2-C3-N4 7°; C2-C3-N4-C5 -88°; C3-N4-C5-O6 -11°; N4-C5-N7-C8 166°; C5-N7-C8-C9 -84°,1.82
5,C1-C2-C3-N4 -120°; C2-C3-N4-C5 -89°; C3-N4-C5-O6 -14°; N4-C5-N7-C8 167°; C5-N7-C8-C9 81°; hydrogen bond O11-H···O6 1.74 Å,1.84

## C=CCNC(=O)NCC(=O)OC

conformer,shape,energy above the lowest (kJ/mol)
1,C1-C2-C3-N4 -119°; C2-C3-N4-C5 -84°; C3-N4-C5-O6 -10°; N4-C5-N7-C8 166°; C5-N7-C8-C9 -82°,0.00
2,C1-C2-C3-N4 -122°; C2-C3-N4-C5 -158°; C3-N4-C5-O6 12°; N4-C5-N7-C8 -169°; C5-N7-C8-C9 155°,0.16
3,C1-C2-C3-N4 121°; C2-C3-N4-C5 138°; C3-N4-C5-O6 -6°; N4-C5-N7-C8 -169°; C5-N7-C8-C9 148°,1.85
4,C1-C2-C3-N4 131°; C2-C3-N4-C5 -75°; C3-N4-C5-O6 -168°; N4-C5-N7-C8 166°; C5-N7-C8-C9 -77°,2.02
5,C1-C2-C3-N4 122°; C2-C3-N4-C5 75°; C3-N4-C5-O6 -167°; N4-C5-N7-C8 -172°; C5-N7-C8-C9 150°,7.28

## C=CCNC(=O)NCC(F)(F)F

conformer,shape,energy above the lowest (kJ/mol)
1,C1-C2-C3-N4 -3°; C2-C3-N4-C5 -83°; C3-N4-C5-O6 -163°; N4-C5-N7-C8 169°; C5-N7-C8-C9 -95°,0.00
2,C1-C2-C3-N4 120°; C2-C3-N4-C5 77°; C3-N4-C5-O6 11°; N4-C5-N7-C8 -175°; C5-N7-C8-C9 -124°,0.36
3,C1-C2-C3-N4 118°; C2-C3-N4-C5 160°; C3-N4-C5-O6 -11°; N4-C5-N7-C8 169°; C5-N7-C8-C9 -96°,1.34
4,C1-C2-C3-N4 120°; C2-C3-N4-C5 159°; C3-N4-C5-O6 -10°; N4-C5-N7-C8 173°; C5-N7-C8-C9 127°,1.86
5,C1-C2-C3-N4 -121°; C2-C3-N4-C5 -157°; C3-N4-C5-O6 10°; N4-C5-N7-C8 171°; C5-N7-C8-C9 -101°,2.39

## C=CCNC(=O)NCC(N)=O

conformer,shape,energy above the lowest (kJ/mol)
1,C1-C2-C3-N4 -2°; C2-C3-N4-C5 -83°; C3-N4-C5-O6 -164°; N4-C5-N7-C8 175°; C5-N7-C8-C9 -79°; hydrogen bond N10-H···O6 2.00 Å,0.00
2,C1-C2-C3-N4 -120°; C2-C3-N4-C5 -79°; C3-N4-C5-O6 -10°; N4-C5-N7-C8 175°; C5-N7-C8-C9 -80°; hydrogen bond N10-H···O6 2.03 Å,0.77
3,C1-C2-C3-N4 -121°; C2-C3-N4-C5 -162°; C3-N4-C5-O6 9°; N4-C5-N7-C8 -175°; C5-N7-C8-C9 79°; hydrogen bond N10-H···O6 2.02 Å,2.26
4,C1-C2-C3-N4 -121°; C2-C3-N4-C5 -113°; C3-N4-C5-O6 -7°; N4-C5-N7-C8 -176°; C5-N7-C8-C9 79°; hydrogen bond N10-H···O6 2.02 Å,3.67

## C=CCNC(=O)NCCC

conformer,shape,energy above the lowest (kJ/mol)
1,C1-C2-C3-N4 -5°; C2-C3-N4-C5 -87°; C3-N4-C5-O6 -159°; N4-C5-N7-C8 171°; C5-N7-C8-C9 -78°,0.00
2,C1-C2-C3-N4 -120°; C2-C3-N4-C5 -162°; C3-N4-C5-O6 12°; N4-C5-N7-C8 -168°; C5-N7-C8-C9 76°,1.08
3,C1-C2-C3-N4 6°; C2-C3-N4-C5 -87°; C3-N4-C5-O6 -14°; N4-C5-N7-C8 168°; C5-N7-C8-C9 -74°,1.25
4,C1-C2-C3-N4 -120°; C2-C3-N4-C5 -81°; C3-N4-C5-O6 -13°; N4-C5-N7-C8 171°; C5-N7-C8-C9 83°,1.77
5,C1-C2-C3-N4 -8°; C2-C3-N4-C5 161°; C3-N4-C5-O6 -12°; N4-C5-N7-C8 169°; C5-N7-C8-C9 -76°,3.03